# Computed bond dissociation enthalpies (isolated molecules, 298.15 K, ±0.5 kcal/mol)

## CC(=O)Cc1cccnc1Cl

| bond | radicals formed | bond dissociation enthalpy (kcal/mol) |
| --- | --- | --- |
| C-C | acetyl radical (C[C]=O) + [CH2]c1cccnc1Cl | 71.5 |
| C-C | methyl radical ([CH3]) + O=[C]Cc1cccnc1Cl | 85.3 |
| C-H | CC(=O)[CH]c1cccnc1Cl + hydrogen atom ([H]) | 89.2 |
| C-Cl | CC(=O)Cc1[c]nccc1 + chlorine atom ([Cl]) | 93.1 |
| C-H | [CH2]C(=O)Cc1cccnc1Cl + hydrogen atom ([H]) | 96.5 |
| C-C | [CH2]C(C)=O + Clc1[c]cccn1 | 99.2 |
| C-H | CC(=O)Cc1cc[c]nc1Cl + hydrogen atom ([H]) | 108.6 |
| C-H | CC(=O)Cc1[c]ccnc1Cl + hydrogen atom ([H]) | 112.5 |
| C-H | CC(=O)Cc1c[c]cnc1Cl + hydrogen atom ([H]) | 114.1 |

## CC(=O)Cc1ncccc1O

| bond | radicals formed | bond dissociation enthalpy (kcal/mol) |
| --- | --- | --- |
| C-C | acetyl radical (C[C]=O) + [CH2]c1ncccc1O | 76.7 |
| C-H | CC(=O)[CH]c1ncccc1O + hydrogen atom ([H]) | 81.8 |
| C-C | methyl radical ([CH3]) + O=[C]Cc1ncccc1O | 88.2 |
| O-H | CC(=O)Cc1ncccc1[O] + hydrogen atom ([H]) | 91.0 |
| C-H | [CH2]C(=O)Cc1ncccc1O + hydrogen atom ([H]) | 96.3 |
| C-C | [CH2]C(C)=O + Oc1[c]nccc1 | 97.0 |
| C-H | CC(=O)Cc1n[c]ccc1O + hydrogen atom ([H]) | 108.6 |
| C-H | CC(=O)Cc1nc[c]cc1O + hydrogen atom ([H]) | 113.1 |
| C-H | CC(=O)Cc1ncc[c]c1O + hydrogen atom ([H]) | 114.4 |
| C-O | CC(=O)Cc1[c]cccn1 + hydroxyl radical ([OH]) | 116.1 |